Computed geometry (isolated molecules, Å, at the energy minimum)

CN[C@@H]1[C@@H]2N[C@]2(C(F)(F)F)[C@@H](C(C)(C)C)[C@]1(N)C(C)=O, C13H22F3N3O:

Rotational constants (GHz): 0.462, 0.337, 0.244

42
CN[C@@H]1[C@@H]2N[C@]2(C(F)(F)F)[C@@H](C(C)(C)C)[C@]1(N)C(C)=O C13H22F3N3O
C -2.2307 -1.4410 -0.9477
F 1.5760 0.4047 -3.2712
H -0.6310 -1.0633 3.5130
H -2.7711 -2.0366 -1.6845
H -2.2012 0.7791 -2.4131
C -0.1901 -2.0120 -2.1973
H -2.0213 -0.5939 -3.5073
H -2.4020 -0.9900 3.3886
H -0.4218 2.2034 1.6271
O -2.2312 0.5145 1.3992
C -0.0733 -0.3605 0.8529
C -1.4861 -1.2133 2.8516
C 0.9080 0.6876 1.4956
C 1.7616 1.1476 0.3214
H 1.8505 2.6723 -1.0235
H 0.6226 3.4784 3.3095
H 1.5458 0.1536 2.2053
C -0.9926 -0.8395 -1.6225
N 0.2381 1.7349 2.2373
H 1.8027 3.1872 2.0218
N 1.1255 2.1612 -0.5303
C 1.1125 0.7492 -0.9510
H 0.8295 -1.9300 1.8136
C 1.1750 2.7055 2.7809
C 2.0767 0.3548 -2.0356
H -2.9005 -0.6711 -0.5725
C -1.3718 -0.2944 1.6670
H -0.6929 0.5427 -3.2994
H -0.8709 -2.6183 -2.7967
H 1.8289 2.2083 3.4982
H -1.4810 -2.2523 2.5244
N 0.4926 -1.7080 0.8844
F 3.1485 1.1677 -2.0348
C -0.2605 0.1040 -0.6185
H -1.9519 -2.1026 -0.1268
H 2.8396 1.1631 0.3997
H 1.2979 -1.7524 0.2702
C -1.4990 0.0298 -2.7805
H 0.2110 -2.6512 -1.4146
H 0.6142 -1.7003 -2.8547
H -0.9231 0.9673 -0.5385
F 2.5471 -0.8862 -1.8409

CN[C@@H]1[C@@H]2NC[C@@H](F)[C@@H]2[C@@](C)(Oc2nncn2C(=O)O)[C@@H]1Cl, C12H17ClFN5O3:

Rotational constants (GHz): 0.397, 0.179, 0.171

39
CN[C@@H]1[C@@H]2NC[C@@H](F)[C@@H]2[C@@](C)(Oc2nncn2C(=O)O)[C@@H]1Cl C12H17ClFN5O3
H 0.0639 3.7176 1.4305
N 0.3863 -1.3990 -4.2478
C 0.6769 1.3859 0.1741
H -0.0219 1.6104 -0.6369
C -0.8949 -1.3051 -4.3632
C 0.4788 -1.0141 -0.0070
C -0.2210 -0.6255 1.3018
C 1.0156 -2.4246 -0.0607
C 0.2056 0.0546 3.5499
H 1.4419 4.5884 0.7414
O -0.6286 -0.8707 -0.9670
H -4.1599 -0.6538 -1.6787
H -1.1642 1.3512 1.3625
H 1.7605 -2.5729 0.7153
C -0.1616 0.9156 1.3940
H 2.1328 2.3686 1.1341
N 0.5159 1.1730 2.6692
H 0.8776 0.0293 4.4050
C 0.7542 3.7621 0.5768
C -0.4120 -1.0666 -2.2552
H 1.4574 -1.3608 2.5084
N 0.7033 -1.2454 -2.8918
H -1.4704 -1.3751 -5.2677
H -0.8321 0.0380 3.9083
H 0.2532 2.0615 3.0702
N -1.4894 -1.0893 -3.1301
F -0.2444 -2.2559 3.0643
C 0.4033 -1.1178 2.6074
Cl 2.9714 -0.0806 0.6304
H -1.2424 -1.0030 1.2733
C 1.4491 0.1448 -0.2863
H 0.1651 3.9880 -0.3121
H 0.1970 -3.1235 0.1077
N 1.5134 2.5433 0.3525
H 1.4775 -2.6245 -1.0234
O -3.6391 -1.0396 -3.8737
O -3.1970 -0.7225 -1.6894
H 1.7474 0.1924 -1.3266
C -2.8694 -0.9544 -2.9596

CN[C@@H]1[C@@H]2O[C@H](C(=O)O)[C@@]2(F)[C@@](NC)(N(C)C)C[C@]1(C#N)CN, C14H24FN5O3:

Rotational constants (GHz): 0.361, 0.258, 0.201

47
CN[C@@H]1[C@@H]2O[C@H](C(=O)O)[C@@]2(F)[C@@](NC)(N(C)C)C[C@]1(C#N)CN C14H24FN5O3
H 3.2474 2.3749 -0.1169
H -1.0158 -0.9671 3.3980
H -0.9507 -0.2587 -4.0147
C 0.7481 0.4093 -3.6333
H -1.1399 1.5169 -0.4130
H 2.7282 -1.8050 1.3186
H 1.9913 3.5914 -0.4104
N -1.7800 2.1417 2.4148
H 0.2949 2.0503 -2.3199
C -1.9022 -0.3698 0.0675
H 2.1378 2.1878 -1.4702
C -1.1153 0.5189 -0.8582
C 1.6586 2.1303 1.8095
O -0.0795 -0.2546 -4.4405
F 0.4911 -1.1328 -1.4978
H -3.2942 -1.9002 3.2572
H -2.8981 0.0653 0.2187
C 2.2120 2.5256 -0.4395
H 2.6239 1.6763 2.0639
H 2.9503 0.1109 -0.8698
N -3.0033 -1.1838 2.6062
H 1.7497 3.2110 1.8983
N -1.9724 -1.7801 -0.2548
C -1.5525 -1.1939 2.4707
H -1.6897 -1.8951 -2.3288
C 1.2188 0.3908 0.1463
H 0.9048 1.8148 2.5227
C -2.4737 -2.0647 -1.5973
H 0.5070 -1.4583 0.9250
C 0.1037 0.9826 -2.3966
C -1.4229 1.1477 1.9413
O 1.9198 0.5460 -3.8492
H 3.8842 -1.7406 0.0062
H 0.9351 -0.3135 2.1828
C -1.0884 -0.1812 1.4039
C 2.8413 -1.5667 0.2630
O -1.3225 0.7025 -2.2936
H -3.3464 -1.4607 -1.8727
H -2.6286 -2.1715 0.4105
H -1.2415 -2.1823 2.1365
H -2.7527 -3.1149 -1.6416
H 2.2249 -2.2518 -0.3227
C 0.4377 -0.4126 1.2191
N 2.5715 -0.1508 0.0302
N 1.2650 1.8265 0.4356
H -3.3155 -0.2993 2.9894
C 0.3384 0.1887 -1.0943